**Calculated electron affinities of radicals (gas phase, 298.15 K, from a machine-learned potential, ±2 kJ/mol)**

radical,anion,electron affinity (kJ/mol)
[NH]C(=O)c1ncc(C(F)(F)F)cn1,[NH-]C(=O)c1ncc(C(F)(F)F)cn1,312
[NH]C(=O)c1ncc(C2CC2)cn1,[NH-]C(=O)c1ncc(C2CC2)cn1,272
[NH]C(=O)c1ncc(CO)cn1,[NH-]C(=O)c1ncc(CO)cn1,302
NC(=O)c1ncc(C[O])cn1,NC(=O)c1ncc(C[O-])cn1,270
[NH]C(=O)c1ncc(N)cn1,[NH-]C(=O)c1ncc(N)cn1,263
[NH]c1cnc(C(N)=O)nc1,[NH-]c1cnc(C(N)=O)nc1,258
[NH]C(=O)c1ncc(O)cn1,[NH-]C(=O)c1ncc(O)cn1,276
NC(=O)c1ncc([O])cn1,NC(=O)c1ncc([O-])cn1,322
[NH]C(=O)c1ncc([N+](=O)[O-])cn1,[NH-]C(=O)c1ncc([N+](=O)[O-])cn1,328